Relaxed molecules, calculated positions (Å). Atoms in the order of the SMILES, hydrogens last

# C=C[C@H](OC/C=C\C(C)(C)C)[C@H]1CO1

Bonds of each atom but hydrogen, with their lengths:
C1: C2 1.332, H15 1.080, H16 1.082
C2: C1 1.332, C3 1.497, H17 1.084
C3: C2 1.497, O4 1.416, C12 1.514, H18 1.095
O4: C3 1.416, C5 1.428
C5: O4 1.428, C6 1.499, H19 1.086, H20 1.090
C6: C5 1.499, C7 1.338, H21 1.086
C7: C6 1.338, C8 1.520, H22 1.086
C8: C7 1.520, C9 1.532, C10 1.530, C11 1.532
C9: C8 1.532, H23 1.089, H24 1.090, H25 1.091
C10: C8 1.530, H26 1.091, H27 1.090, H28 1.090
C11: C8 1.532, H29 1.091, H30 1.091, H31 1.088
C12: C3 1.514, C13 1.460, O14 1.428, H32 1.085
C13: C12 1.460, O14 1.437, H33 1.082, H34 1.081
O14: C12 1.428, C13 1.437

Double bonds: C1=C2, C6=C7

C3 [C@H]: H18, O4, C12 anticlockwise seen from C2
C6=C7 Z: C5 and C8 on the same side

atom x y z
C1 4.104 -0.452 -0.145
C2 3.409 0.681 -0.064
C3 1.949 0.739 0.262
O4 1.337 1.627 -0.656
C5 -0.025 1.313 -0.950
C6 -0.131 0.031 -1.719
C7 -0.966 -0.994 -1.515
C8 -2.042 -1.165 -0.455
C9 -3.074 -0.035 -0.520
C10 -2.764 -2.486 -0.728
C11 -1.425 -1.233 0.946
C12 1.773 1.208 1.691
C13 1.552 2.615 2.013
O14 0.475 1.665 2.072
H15 5.162 -0.449 -0.361
H16 3.628 -1.413 -0.003
H17 3.890 1.640 -0.219
H18 1.516 -0.262 0.166
H19 -0.608 1.302 -0.034
H20 -0.368 2.143 -1.567
H21 0.573 -0.046 -2.542
H22 -0.874 -1.827 -2.205
H23 -2.636 0.932 -0.277
H24 -3.509 0.031 -1.517
H25 -3.878 -0.226 0.193
H26 -3.229 -2.478 -1.715
H27 -3.544 -2.652 0.015
H28 -2.068 -3.324 -0.685
H29 -2.205 -1.432 1.683
H30 -0.695 -2.042 1.002
H31 -0.931 -0.306 1.229
H32 2.257 0.578 2.430
H33 1.868 2.996 2.975
H34 1.475 3.323 1.200

# N#Cc1ccc(C2=C[C@H](B(O)O)C2)cc1

Bonds of each atom but hydrogen, with their lengths:
N1: C2 1.158
C2: N1 1.158, C3 1.433
C3: C2 1.433, C4 1.395, C15 1.399
C4: C3 1.395, C5 1.388, H16 1.080
C5: C4 1.388, C6 1.397, H17 1.082
C6: C5 1.397, C7 1.456, C14 1.401
C7: C6 1.456, C8 1.349, C13 1.513
C8: C7 1.349, C9 1.515, H18 1.082
C9: C8 1.515, B10 1.576, C13 1.580, H19 1.089
B10: C9 1.576, O11 1.368, O12 1.358
O11: B10 1.368, H20 0.960
O12: B10 1.358, H21 0.961
C13: C7 1.513, C9 1.580, H22 1.089, H23 1.092
C14: C6 1.401, C15 1.384, H24 1.081
C15: C3 1.399, C14 1.384, H25 1.080

Double bond: C7=C8
Triple bond: N1#C2
Aromatic bonds: C3:C4, C3:C15, C4:C5, C5:C6, C6:C14, C14:C15

C9 [C@H]: H19, B10, C13 anticlockwise seen from C8

atom x y z
N1 -5.517 -2.272 -1.731
C2 -4.522 -1.782 -1.399
C3 -3.290 -1.177 -0.987
C4 -2.802 -1.397 0.301
C5 -1.606 -0.811 0.691
C6 -0.886 0.000 -0.189
C7 0.366 0.603 0.244
C8 1.267 1.443 -0.306
C9 2.211 1.416 0.879
B10 3.580 0.668 0.655
O11 3.692 -0.397 -0.196
O12 4.679 1.054 1.353
C13 1.120 0.491 1.551
C14 -1.387 0.212 -1.480
C15 -2.578 -0.368 -1.879
H16 -3.357 -2.023 0.984
H17 -1.227 -0.979 1.690
H18 1.322 1.952 -1.259
H19 2.347 2.368 1.389
H20 2.871 -0.581 -0.658
H21 5.439 0.500 1.156
H22 0.627 0.956 2.404
H23 1.452 -0.510 1.833
H24 -0.837 0.836 -2.171
H25 -2.964 -0.204 -2.874